# Bond dissociation enthalpies (calculated, gas phase, 298.15 K, machine-learned potential, ±0.4 kcal/mol)

## CC(C)CC(N)=S

bond	radicals formed	bond dissociation enthalpy (kcal/mol)
C-H	[CH2]C(C)CC(N)=S + [H]	101.8
C-N	CC(C)C[C]=S + [NH2]	98.4
C-H	C[C](C)CC(N)=S + [H]	96.9
N-H	CC(C)CC([NH])=S + [H]	95.0
C-H	CC(C)[CH]C(N)=S + [H]	89.7
C-C	[CH3] + C[CH]CC(N)=S	89.0
C-C	[CH2]C(C)C + N[C]=S	85.7
C-C	C[CH]C + [CH2]C(N)=S	79.0

## CC(C)CC(O)=S

bond	radicals formed	bond dissociation enthalpy (kcal/mol)
C-O	CC(C)C[C]=S + [OH]	104.4
C-H	[CH2]C(C)CC(O)=S + [H]	102.2
C-H	C[C](C)CC(O)=S + [H]	96.5
C-C	[CH2]C(C)C + O[C]=S	92.1
C-C	[CH3] + C[CH]CC(O)=S	88.7
C-H	CC(C)[CH]C(O)=S + [H]	86.8
O-H	CC(C)CC([O])=S + [H]	84.3
C-C	C[CH]C + [CH2]C(O)=S	76.8

## CC(C)CC=S

bond	radicals formed	bond dissociation enthalpy (kcal/mol)
C-H	[CH2]C(C)CC=S + [H]	101.9
C-H	C[C](C)CC=S + [H]	96.1
C-H	CC(C)C[C]=S + [H]	91.3
C-C	[CH3] + C[CH]CC=S	87.8
C-C	[CH2]C(C)C + [CH]=S	85.3
C-H	CC(C)[CH]C=S + [H]	78.5
C-C	C[CH]C + [CH2]C=S	68.5

## CC(F)=S

bond	radicals formed	bond dissociation enthalpy (kcal/mol)
C-F	C[C]=S + [F]	112.8
C-C	[CH3] + F[C]=S	94.2
C-H	[CH2]C(F)=S + [H]	88.0

## CC([SiH3])=S

bond	radicals formed	bond dissociation enthalpy (kcal/mol)
Si-H	CC([SiH2])=S + [H]	87.2
C-H	[CH2]C([SiH3])=S + [H]	81.2
C-C	[CH3] + [SiH3][C]=S	77.1
C-Si	C[C]=S + [SiH3]	75.9

## CCC(=S)CC#N

bond	radicals formed	bond dissociation enthalpy (kcal/mol)
C-H	[CH2]CC(=S)CC#N + [H]	101.6
C-C	[CH2]C(=S)CC + [C]#N	100.2
C-C	[CH2]C + N#CC[C]=S	86.5
C-H	CCC(=S)[CH]C#N + [H]	78.9
C-H	C[CH]C(=S)CC#N + [H]	78.4
C-C	CC[C]=S + [CH2]C#N	74.5
C-C	[CH3] + [CH2]C(=S)CC#N	70.8

## CCC(=S)CC(N)=O

bond	radicals formed	bond dissociation enthalpy (kcal/mol)
N-H	CCC(=S)CC([NH])=O + [H]	110.8
C-H	[CH2]CC(=S)CC(N)=O + [H]	101.7
C-N	CCC(=S)C[C]=O + [NH2]	98.9
C-C	[CH2]C + NC(=O)C[C]=S	84.5
C-H	CCC(=S)[CH]C(N)=O + [H]	82.3
C-C	CC[C]=S + [CH2]C(N)=O	80.5
C-H	C[CH]C(=S)CC(N)=O + [H]	79.5
C-C	[CH3] + [CH2]C(=S)CC(N)=O	72.0
C-C	[CH2]C(=S)CC + N[C]=O	69.4